## Computed geometry and vibrations of CC(=O)[C@H](CO[C@H]1SC[C@H](C#N)[C@H](C(C)C)S1)P(C)C, C14H24NO2PS2 (gas phase, Å, at the energy minimum)

Harmonic vibrations (cm^-1): 10, 22, 30, 42, 48, 62, 82, 92, 120, 124, 130, 149, 156, 180, 193, 205, 209, 225, 238, 249, 259, 266, 273, 276, 298, 315, 336, 350, 373, 387, 410, 436, 440, 469, 509, 534, 555, 610, 638, 684, 704, 727, 732, 744, 775, 806, 827, 830, 836, 879, 881, 914, 934, 944, 969, 972, 976, 980, 987, 1023, 1034, 1039, 1083, 1085, 1128, 1152, 1155, 1179, 1197, 1205, 1212, 1229, 1256, 1272, 1288, 1291, 1321, 1329, 1336, 1340, 1356, 1357, 1364, 1388, 1395, 1407, 1408, 1426, 1464, 1465, 1466, 1472, 1482, 1484, 1486, 1493, 1499, 1507, 1512, 1522, 1748, 2286, 3027, 3028, 3030, 3035, 3036, 3041, 3050, 3052, 3055, 3059, 3062, 3078, 3103, 3108, 3109, 3116, 3118, 3123, 3124, 3125, 3132, 3132, 3136, 3162
Zero-point energy: 228.1 kcal/mol
Entropy at 298.15 K (vibrations below 60 cm^-1 counted as 60): 691.8 J/(mol K)
Rotational constants (GHz): 0.531, 0.131, 0.117

44
CC(=O)[C@H](CO[C@H]1SC[C@H](C#N)[C@H](C(C)C)S1)P(C)C C14H24NO2PS2
C 1.62 2.91 1.94
H 4.32 1.09 1.90
H 5.38 2.02 0.84
C 4.39 2.00 1.30
S 0.62 1.97 -0.43
H 0.43 -1.37 -1.12
H -3.31 -1.54 -2.79
P -1.61 -3.19 -2.11
H 1.83 0.89 1.27
O -0.34 -0.38 0.51
O -3.31 -0.67 -0.51
C 3.32 2.01 0.20
H 3.38 2.96 -0.33
C 1.92 1.89 0.82
H -2.79 -4.97 -0.93
H -1.06 -2.87 0.21
H -3.95 -3.74 -1.50
S -0.73 1.45 2.24
H -0.96 -0.33 -1.47
H 2.88 0.87 -1.60
C -2.82 -1.67 -0.03
H -2.91 -2.24 2.00
H 4.59 0.96 -1.19
H -0.03 3.46 3.23
C -3.04 -4.29 -1.74
H -1.74 -1.24 -3.55
H -2.74 -2.56 -4.13
H 2.14 2.59 2.84
C 0.12 3.04 2.24
C -2.44 -2.01 -3.24
H -3.22 -4.89 -2.63
N 2.51 5.31 1.32
H -4.50 -2.09 1.22
C 3.59 0.87 -0.78
C -1.49 -2.19 -0.53
C -0.61 1.00 0.48
H -3.45 -3.50 0.90
C -0.54 -1.03 -0.75
C -3.48 -2.43 1.08
C 2.13 4.25 1.59
H -0.36 3.70 1.52
H 3.51 -0.09 -0.27
H 4.32 2.86 1.96
H -1.57 1.18 -0.02